Isomers, computed (isolated molecules, 298.15 K)

**C7H13NO (±0.19 kcal/mol)**

isomer	relative enthalpy (kcal/mol)
C=CC[N@@]1C[C@@H]1COC	0.0
C=CC[N@@]1C[C@H]1COC	3.0

**C11H15NO (±0.6 kcal/mol)**

isomer	relative enthalpy (kcal/mol)
Cc1ccc(CC(=O)N(C)C)cc1	0.0
CC(C)(C)CC(=O)c1ccncc1	6.2
CN(C)CC(=O)Cc1ccccc1	18.8

**C10H17BrFNOS (±0.2 kcal/mol)**

isomer	relative enthalpy (kcal/mol)
C[C@@]12CN[C@@H]1[C@H](O)C[C@@H](F)C[C@@](S)(Br)C2	0.0
C[C@@]12CN[C@@H]1[C@@H](O)C[C@H](F)C[C@@](S)(Br)C2	3.8
C[C@@]12CN[C@@H]1[C@@H](O)C[C@@H](F)C[C@@](S)(Br)C2	4.8
C[C@@]12CN[C@@H]1[C@@H](O)C[C@H](F)C[C@](S)(Br)C2	5.3

**C19H27N3O (±1 kcal/mol)**

isomer	relative enthalpy (kcal/mol)
Cc1ccnc2c1[C@@H](NC(=O)[C@@H]1CC[C@H]3CNCC[C@@H]3C1)CC2	0.0
O=C(N[C@@]12CCCN[C@@H]1CCC2)c1nccc2c1CCCCC2	5.9
N#CCc1nc[nH]c1C[C@@H]1CCCC[C@@H]2CC[C@H]3COCC[C@@]231	32.4
O=C(N[C@@H]1CCC[C@@H]1/C=C\c1c[nH]cn1)[C@@]12CCCC[C@@H]1CC2	33.6